A distorted molecule: calculated positions (Å), relaxed positions (Å), forces (eV/Å, ±0.009) and work on the way back, half of force times distance (eV); atoms in the order of the SMILES, hydrogens last

COS(=O)(=O)c1cccc([C@H]2CO2)c1

24
positions, relaxed positions, forces, work
C -2.332 0.675 -2.518 -2.348 0.674 -2.502 -0.067 -1.160 0.736 0.007
O -3.036 0.035 -1.413 -3.056 0.050 -1.416 -0.151 0.011 -1.134 0.003
S -2.688 0.531 0.012 -2.684 0.535 0.042 0.497 0.295 1.159 0.019
O -2.549 1.961 0.029 -2.504 1.949 0.026 0.220 -0.836 -0.246 0.010
O -3.625 -0.108 0.856 -3.642 -0.087 0.881 -0.456 -0.125 0.239 0.006
C -1.116 -0.262 0.307 -1.116 -0.216 0.301 0.227 4.306 -0.857 0.102
C -1.047 -1.574 0.532 -1.057 -1.585 0.547 -2.007 -2.667 0.479 0.028
C 0.161 -2.161 0.720 0.185 -2.177 0.726 2.661 -0.911 0.239 0.040
C 1.356 -1.393 0.675 1.345 -1.410 0.667 -2.540 -1.229 -0.086 0.025
C 1.249 -0.057 0.438 1.275 -0.038 0.434 1.917 2.106 0.196 0.045
C 2.512 0.808 0.446 2.504 0.794 0.410 -1.474 -0.658 -1.314 0.034
C 3.498 0.708 1.479 3.492 0.721 1.491 0.872 0.452 1.911 0.012
O 3.747 0.088 0.239 3.739 0.104 0.228 -0.212 0.127 -0.311 0.004
C 0.035 0.567 0.249 0.033 0.562 0.240 -1.272 -1.498 0.113 0.005
H -2.767 0.271 -3.410 -2.772 0.245 -3.402 -0.168 -0.213 -0.318 0.002
H -1.288 0.404 -2.436 -1.286 0.439 -2.442 0.252 0.119 -0.167 0.003
H -2.496 1.712 -2.445 -2.502 1.749 -2.475 -0.003 1.229 -0.036 0.023
H -1.965 -2.192 0.606 -1.970 -2.161 0.602 0.650 0.615 -0.160 0.008
H 0.247 -3.241 0.889 0.252 -3.239 0.914 -0.159 0.537 -0.038 0.000
H 2.288 -1.853 0.787 2.315 -1.870 0.792 1.235 -0.530 0.188 0.022
H 2.400 1.722 -0.145 2.428 1.724 -0.142 0.271 -0.192 0.288 0.004
H 4.127 1.588 1.718 4.111 1.581 1.712 -0.363 -0.612 -0.205 0.006
H 3.319 0.030 2.335 3.309 0.033 2.307 0.085 0.363 -0.588 0.008
H -0.067 1.616 0.084 -0.052 1.625 0.058 -0.012 0.473 -0.088 0.003

Sum of the work: 0.417 eV. Energy above the relaxed shape: 0.412 eV